## Effects of one substituent (calculated, isolated molecules, 298.15 K, from a machine-learned potential, ±2 kJ/mol)

### Deprotonation enthalpy

substituent      molecule              product                   deprotonation enthalpy (kJ/mol)
nitro            NCCC(N)C[N+](=O)[O-]  NCCC(N)[CH-][N+](=O)[O-]  1476.2
formyl           NCCC(N)CC=O           NCCC(N)[CH-]C=O           1496.4
acetyl           CC(=O)CC(N)CCN        CC(=O)[CH-]C(N)CCN        1507.0
methylsulfonyl   CS(=O)(=O)CC(N)CCN    CS(=O)(=O)[CH-]C(N)CCN    1517.0
methoxycarbonyl  COC(=O)CC(N)CCN       COC(=O)[CH-]C(N)CCN       1535.7

### Proton affinity

substituent     molecule               product                    proton affinity (kJ/mol)
H               CC(C=O)CCO             CC(C=[OH+])CCO             874.0
4-fluorophenyl  O=CC(CCO)Cc1ccc(F)cc1  OCCC(C=[OH+])Cc1ccc(F)cc1  876.7
cyclobutyl      O=CC(CCO)CC1CCC1       OCCC(C=[OH+])CC1CCC1       883.7
tert-butyl      CC(C)(C)CC(C=O)CCO     CC(C)(C)CC(C=[OH+])CCO     884.2
formyl          O=CCC(C=O)CCO          O=CCC(C=[OH+])CCO          884.5

substituent     molecule                                product                                      proton affinity (kJ/mol)
4-nitrophenyl   C[Si](C)(C)C(O)Cc1ccc([N+](=O)[O-])cc1  C[Si](C)(C)C([OH2+])Cc1ccc([N+](=O)[O-])cc1  814.4
isopropyl       CC(C)CC(O)[Si](C)(C)C                   CC(C)CC([OH2+])[Si](C)(C)C                   834.4
4-fluorophenyl  C[Si](C)(C)C(O)Cc1ccc(F)cc1             C[Si](C)(C)C([OH2+])Cc1ccc(F)cc1             836.9
hydroxy         C[Si](C)(C)C(O)CO                       C[Si](C)(C)C([OH2+])CO                       840.6
propynyl        CC#CCC(O)[Si](C)(C)C                    CC#CCC([OH2+])[Si](C)(C)C                    843.0